Effects of one substituent, computed (gas phase, 298.15 K, ±3 kJ/mol)

**Addition of bromine to the C=C bond with BrBr**

| substituent | molecule | product | reaction enthalpy (kJ/mol) |
| --- | --- | --- | --- |
| H | CC(=O)NC1C=CC1 | CC(=O)NC1CC(Br)C1Br | -142.6 |
| silyl | CC(=O)NC1C=C([SiH3])C1 | CC(=O)NC1CC([SiH3])(Br)C1Br | -135.6 |
| acetyl | CC(=O)NC1C=C(C(C)=O)C1 | CC(=O)NC1CC(Br)(C(C)=O)C1Br | -132.5 |
| 4-methylphenyl | CC(=O)NC1C=C(c2ccc(C)cc2)C1 | CC(=O)NC1CC(Br)(c2ccc(C)cc2)C1Br | -124.6 |
| 4-fluorophenyl | CC(=O)NC1C=C(c2ccc(F)cc2)C1 | CC(=O)NC1CC(Br)(c2ccc(F)cc2)C1Br | -124.6 |
| bromo | CC(=O)NC1C=C(Br)C1 | CC(=O)NC1CC(Br)(Br)C1Br | -123.2 |
| propynyl | CC#CC1=CC(NC(C)=O)C1 | CC#CC1(Br)CC(NC(C)=O)C1Br | -118.4 |

**Deprotonation enthalpy**

| substituent | molecule | product | deprotonation enthalpy (kJ/mol) |
| --- | --- | --- | --- |
| carboxy | O=C(O)CNC(=O)CCO | O=C(O)C[N-]C(=O)CCO | 1391.5 |
| cyano | N#CCNC(=O)CCO | N#CC[N-]C(=O)CCO | 1402.6 |
| methylsulfonyl | CS(=O)(=O)CNC(=O)CCO | CS(=O)(=O)C[N-]C(=O)CCO | 1405.2 |
| nitro | O=C(CCO)NC[N+](=O)[O-] | O=C(CCO)[N-]C[N+](=O)[O-] | 1408.4 |
| trifluoromethyl | O=C(CCO)NCC(F)(F)F | O=C(CCO)[N-]CC(F)(F)F | 1419.8 |
| carbamoyl | NC(=O)CNC(=O)CCO | NC(=O)C[N-]C(=O)CCO | 1423.9 |
| chloro | O=C(CCO)NCCl | O=C(CCO)[N-]CCl | 1425.3 |
| acetamido | CC(=O)NCNC(=O)CCO | CC(=O)NC[N-]C(=O)CCO | 1433.6 |
| mercapto | O=C(CCO)NCS | O=C(CCO)[N-]CS | 1434.3 |
| hydroxymethyl | O=C(CCO)NCCO | O=C(CCO)[N-]CCO | 1436.5 |
| hydroxy | O=C(CCO)NCO | O=C(CCO)[N-]CO | 1436.6 |
| fluoro | O=C(CCO)NCF | O=C(CCO)[N-]CF | 1439.3 |
| methylthio | CSCNC(=O)CCO | CSC[N-]C(=O)CCO | 1443.3 |
| ethynyl | C#CCNC(=O)CCO | C#CC[N-]C(=O)CCO | 1445.2 |
| acetoxy | CC(=O)OCNC(=O)CCO | CC(=O)OC[N-]C(=O)CCO | 1448.3 |
| phenyl | O=C(CCO)NCc1ccccc1 | O=C(CCO)[N-]Cc1ccccc1 | 1451.4 |
| formyl | O=CCNC(=O)CCO | O=CC[N-]C(=O)CCO | 1453.1 |
| methoxy | COCNC(=O)CCO | COC[N-]C(=O)CCO | 1454.8 |
| amino | NCNC(=O)CCO | NC[N-]C(=O)CCO | 1456.2 |
| aminomethyl | NCCNC(=O)CCO | NCC[N-]C(=O)CCO | 1457.6 |
| benzyl | O=C(CCO)NCCc1ccccc1 | O=C(CCO)[N-]CCc1ccccc1 | 1458.1 |
| acetyl | CC(=O)CNC(=O)CCO | CC(=O)C[N-]C(=O)CCO | 1458.7 |
| vinyl | C=CCNC(=O)CCO | C=CC[N-]C(=O)CCO | 1458.9 |
| methoxycarbonyl | COC(=O)CNC(=O)CCO | COC(=O)C[N-]C(=O)CCO | 1459.4 |
| dimethylamino | CN(C)CNC(=O)CCO | CN(C)C[N-]C(=O)CCO | 1461.0 |
| cyclopropyl | O=C(CCO)NCC1CC1 | O=C(CCO)[N-]CC1CC1 | 1461.4 |
| tert-butyl | CC(C)(C)CNC(=O)CCO | CC(C)(C)C[N-]C(=O)CCO | 1463.4 |
| isopropyl | CC(C)CNC(=O)CCO | CC(C)C[N-]C(=O)CCO | 1465.8 |
| ethyl | CCCNC(=O)CCO | CCC[N-]C(=O)CCO | 1468.9 |
| methyl | CCNC(=O)CCO | CC[N-]C(=O)CCO | 1469.4 |
| H | CNC(=O)CCO | C[N-]C(=O)CCO | 1472.2 |

**Proton affinity**

| substituent | molecule | product | proton affinity (kJ/mol) |
| --- | --- | --- | --- |
| cyano | CS(=O)(=O)c1ccc2ccc(C#N)nc2c1 | CS(=O)(=O)c1ccc2ccc(C#N)[nH+]c2c1 | 874.2 |
| nitro | CS(=O)(=O)c1ccc2ccc([N+](=O)[O-])nc2c1 | CS(=O)(=O)c1ccc2ccc([N+](=O)[O-])[nH+]c2c1 | 874.3 |
| fluoro | CS(=O)(=O)c1ccc2ccc(F)nc2c1 | CS(=O)(=O)c1ccc2ccc(F)[nH+]c2c1 | 883.0 |
| trifluoromethyl | CS(=O)(=O)c1ccc2ccc(C(F)(F)F)nc2c1 | CS(=O)(=O)c1ccc2ccc(C(F)(F)F)[nH+]c2c1 | 888.4 |
| methylsulfonyl | CS(=O)(=O)c1ccc2ccc(S(C)(=O)=O)nc2c1 | CS(=O)(=O)c1ccc2ccc(S(C)(=O)=O)[nH+]c2c1 | 898.4 |
| chloro | CS(=O)(=O)c1ccc2ccc(Cl)nc2c1 | CS(=O)(=O)c1ccc2ccc(Cl)[nH+]c2c1 | 900.1 |
| bromo | CS(=O)(=O)c1ccc2ccc(Br)nc2c1 | CS(=O)(=O)c1ccc2ccc(Br)[nH+]c2c1 | 903.6 |
| formyl | CS(=O)(=O)c1ccc2ccc(C=O)nc2c1 | CS(=O)(=O)c1ccc2ccc(C=O)[nH+]c2c1 | 906.3 |
| hydroxy | CS(=O)(=O)c1ccc2ccc(O)nc2c1 | CS(=O)(=O)c1ccc2ccc(O)[nH+]c2c1 | 907.5 |
| carboxy | CS(=O)(=O)c1ccc2ccc(C(=O)O)nc2c1 | CS(=O)(=O)c1ccc2ccc(C(=O)O)[nH+]c2c1 | 910.5 |
| carbamoyl | CS(=O)(=O)c1ccc2ccc(C(N)=O)nc2c1 | CS(=O)(=O)c1ccc2ccc(C(N)=O)[nH+]c2c1 | 914.1 |
| mercapto | CS(=O)(=O)c1ccc2ccc(S)nc2c1 | CS(=O)(=O)c1ccc2ccc(S)[nH+]c2c1 | 916.5 |
| acetyl | CC(=O)c1ccc2ccc(S(C)(=O)=O)cc2n1 | CC(=O)c1ccc2ccc(S(C)(=O)=O)cc2[nH+]1 | 922.3 |
| methoxy | COc1ccc2ccc(S(C)(=O)=O)cc2n1 | COc1ccc2ccc(S(C)(=O)=O)cc2[nH+]1 | 923.3 |
| H | CS(=O)(=O)c1ccc2cccnc2c1 | CS(=O)(=O)c1ccc2ccc[nH+]c2c1 | 924.3 |
| ethynyl | C#Cc1ccc2ccc(S(C)(=O)=O)cc2n1 | C#Cc1ccc2ccc(S(C)(=O)=O)cc2[nH+]1 | 928.1 |
| methylthio | CSc1ccc2ccc(S(C)(=O)=O)cc2n1 | CSc1ccc2ccc(S(C)(=O)=O)cc2[nH+]1 | 930.3 |
| acetoxy | CC(=O)Oc1ccc2ccc(S(C)(=O)=O)cc2n1 | CC(=O)Oc1ccc2ccc(S(C)(=O)=O)cc2[nH+]1 | 937.0 |
| methoxycarbonyl | COC(=O)c1ccc2ccc(S(C)(=O)=O)cc2n1 | COC(=O)c1ccc2ccc(S(C)(=O)=O)cc2[nH+]1 | 937.1 |
| vinyl | C=Cc1ccc2ccc(S(C)(=O)=O)cc2n1 | C=Cc1ccc2ccc(S(C)(=O)=O)cc2[nH+]1 | 939.5 |
| methyl | Cc1ccc2ccc(S(C)(=O)=O)cc2n1 | Cc1ccc2ccc(S(C)(=O)=O)cc2[nH+]1 | 940.3 |
| amino | CS(=O)(=O)c1ccc2ccc(N)nc2c1 | CS(=O)(=O)c1ccc2ccc(N)[nH+]c2c1 | 944.0 |
| hydroxymethyl | CS(=O)(=O)c1ccc2ccc(CO)nc2c1 | CS(=O)(=O)c1ccc2ccc(CO)[nH+]c2c1 | 945.3 |
| cyclopropyl | CS(=O)(=O)c1ccc2ccc(C3CC3)nc2c1 | CS(=O)(=O)c1ccc2ccc(C3CC3)[nH+]c2c1 | 946.6 |
| ethyl | CCc1ccc2ccc(S(C)(=O)=O)cc2n1 | CCc1ccc2ccc(S(C)(=O)=O)cc2[nH+]1 | 947.9 |
| isopropyl | CC(C)c1ccc2ccc(S(C)(=O)=O)cc2n1 | CC(C)c1ccc2ccc(S(C)(=O)=O)cc2[nH+]1 | 950.0 |
| tert-butyl | CC(C)(C)c1ccc2ccc(S(C)(=O)=O)cc2n1 | CC(C)(C)c1ccc2ccc(S(C)(=O)=O)cc2[nH+]1 | 955.1 |
| acetamido | CC(=O)Nc1ccc2ccc(S(C)(=O)=O)cc2n1 | CC(=O)Nc1ccc2ccc(S(C)(=O)=O)cc2[nH+]1 | 955.3 |
| dimethylamino | CN(C)c1ccc2ccc(S(C)(=O)=O)cc2n1 | CN(C)c1ccc2ccc(S(C)(=O)=O)cc2[nH+]1 | 970.5 |
| aminomethyl | CS(=O)(=O)c1ccc2ccc(CN)nc2c1 | CS(=O)(=O)c1ccc2ccc(CN)[nH+]c2c1 | 971.7 |